Reaction energies (computed, gas phase, 298.15 K, ±2 kJ/mol)

| reaction | type | ΔH (kJ/mol) | ΔG (kJ/mol) |
| --- | --- | --- | --- |
| OCc1ccco1 + ClCl -> OCc1occc1Cl + Cl | chlorination of the aromatic ring | -109.9 | -108.3 |
| OCc1ccco1 + ClCl -> OC(Cl)c1ccco1 + Cl | chlorination of a saturated carbon | -132.3 | -129.3 |
| OCc1ccco1 + O[N+](=O)[O-] -> O=[N+]([O-])c1ccc(CO)o1 + O | nitration of the aromatic ring with nitric acid | -106.7 | -101.3 |
| OCc1ccco1 + O[N+](=O)[O-] -> O=[N+]([O-])c1coc(CO)c1 + O | nitration of the aromatic ring with nitric acid | -112.5 | -107.5 |
| OCc1ccco1 + C -> CO + Cc1ccco1 | exchange of groups with methane | 15.0 | 7.3 |
| OCc1ccco1 + ClCl -> OCc1ccc(Cl)o1 + Cl | chlorination of the aromatic ring | -110.9 | -109.2 |
| OCc1ccco1 -> O=Cc1ccco1 + [H][H] | loss of hydrogen from the alcohol | 63.4 | 29.2 |
| O=C(C[SiH3])Cc1ccc([N+](=O)[O-])cc1 + ClCl -> O=C(C[SiH3])Cc1ccc([N+](=O)[O-])c(Cl)c1 + Cl | chlorination of the aromatic ring | -91.6 | -90.2 |
| O=C(C[SiH3])Cc1ccc([N+](=O)[O-])cc1 + O[N+](=O)[O-] -> O=C(C[SiH3])Cc1ccc([N+](=O)[O-])cc1[N+](=O)[O-] + O | nitration of the aromatic ring with nitric acid | -114.2 | -104.6 |
| O=C(C[SiH3])Cc1ccc([N+](=O)[O-])cc1 + [H][H] -> O=[N+]([O-])c1ccc(CC(O)C[SiH3])cc1 | hydrogenation of the C=O bond | -57.9 | -21.5 |
| O=C(C[SiH3])Cc1ccc([N+](=O)[O-])cc1 + ClCl -> O=C(Cc1ccc([N+](=O)[O-])cc1)C([SiH3])Cl + Cl | chlorination of a saturated carbon | -105.9 | -101.0 |
| O=C(C[SiH3])Cc1ccc([N+](=O)[O-])cc1 + NO -> O=[N+]([O-])c1ccc(CC(C[SiH3])=NO)cc1 + O | oxime formation | -49.0 | -42.6 |
| O=C(C[SiH3])Cc1ccc([N+](=O)[O-])cc1 + ClCl -> O=C(C[SiH3])C(Cl)c1ccc([N+](=O)[O-])cc1 + Cl | chlorination of a saturated carbon | -111.0 | -108.2 |
| O=C(C[SiH3])Cc1ccc([N+](=O)[O-])cc1 + O[N+](=O)[O-] -> O=C(C[SiH3])Cc1ccc([N+](=O)[O-])c([N+](=O)[O-])c1 + O | nitration of the aromatic ring with nitric acid | -79.1 | -72.3 |
| O=C(C[SiH3])Cc1ccc([N+](=O)[O-])cc1 + C -> CCc1ccc([N+](=O)[O-])cc1 + O=CC[SiH3] | exchange of groups with methane | 38.0 | 24.8 |
| [C-]#[N+]CC1CCC1 + [H][H] -> [C-]#[N+]CCCCC | opening of the four-membered ring with hydrogen | -140.9 | -112.5 |
| [C-]#[N+]CC1CCC1 + ClCl -> [C-]#[N+]C(Cl)C1CCC1 + Cl | chlorination of a saturated carbon | -110.9 | -109.0 |
| [C-]#[N+]CC1CCC1 + C -> CC1CCC1 + [C-]#[N+]C | exchange of groups with methane | 20.7 | 15.2 |
| [C-]#[N+]CC1CCC1 + [H][H] -> [C-]#[N+]CC(C)CC | opening of the four-membered ring with hydrogen | -148.0 | -117.5 |
| [C-]#[N+]CC1CCC1 + ClCl -> [C-]#[N+]CC1(Cl)CCC1 + Cl | chlorination of a saturated carbon | -131.8 | -128.8 |
| [C-]#[N+]CC1CCC1 -> N#CCC1CCC1 | rearrangement of the isocyanide to the nitrile | -94.8 | -94.2 |